## Conformers of O=C[C@H]1CC[C@H](O)CC1 (calculated, gas phase, atoms numbered as in the SMILES, hydrogens last, from a machine-learned potential, ±0.4 kJ/mol)

| conformer | shape | relative energy (kJ/mol) |
| --- | --- | --- |
| 1 | O1-C2-C3-C4 0°; C5-C6-O7-H17 58°; C2 on C3 equatorial; O7 on C6 equatorial | 0.00 |
| 2 | O1-C2-C3-C4 5°; C5-C6-O7-H17 58°; C2 on C3 axial; O7 on C6 axial | 0.86 |
| 3 | O1-C2-C3-C4 119°; C5-C6-O7-H17 -63°; C2 on C3 equatorial; O7 on C6 equatorial | 3.27 |
| 4 | O1-C2-C3-C4 7°; C5-C6-O7-H17 -52°; C2 on C3 axial; O7 on C6 axial | 6.36 |
| 5 | O1-C2-C3-C4 130°; C5-C6-O7-H17 178°; C2 on C3 axial; O7 on C6 axial | 12.58 |